Computed conformers of C#C[C@@H]1C[C@@H](/C=N\O)C[C@H]1N(C)CCC (gas phase, atoms numbered as in the SMILES, hydrogens last, from a machine-learned potential, ±0.4 kJ/mol)

{"conformer": "1", "shape": "C4-C5-C6-N7 -150°; C6-N7-O8-H22 178°; C9-C10-N11-C12 -176°; C10-N11-C13-C14 175°; N11-C13-C14-C15 -55°", "energy_above_the_lowest_kj_per_mol": 0.00}
{"conformer": "2", "shape": "C4-C5-C6-N7 -120°; C6-N7-O8-H22 180°; C9-C10-N11-C12 -176°; C10-N11-C13-C14 175°; N11-C13-C14-C15 -55°", "energy_above_the_lowest_kj_per_mol": 0.34}
{"conformer": "3", "shape": "C4-C5-C6-N7 -167°; C6-N7-O8-H22 178°; C9-C10-N11-C12 164°; C10-N11-C13-C14 149°; N11-C13-C14-C15 176°", "energy_above_the_lowest_kj_per_mol": 3.13}
{"conformer": "4", "shape": "C4-C5-C6-N7 56°; C6-N7-O8-H22 -179°; C9-C10-N11-C12 74°; C10-N11-C13-C14 161°; N11-C13-C14-C15 -56°", "energy_above_the_lowest_kj_per_mol": 6.88}
{"conformer": "5", "shape": "C4-C5-C6-N7 56°; C6-N7-O8-H22 -179°; C9-C10-N11-C12 74°; C10-N11-C13-C14 160°; N11-C13-C14-C15 -175°", "energy_above_the_lowest_kj_per_mol": 7.77}